Deprotonation enthalpies, computed (gas phase, 298.15 K, from a machine-learned potential, ±2 kJ/mol)

CC(C)c1c[nH]c(C(C)(C)C)n1:

ion formed: atom | deprotonation enthalpy (kJ/mol)
- CC(C)c1c[n-]c(C(C)(C)C)n1: N | 1456

CC(C)c1c[nH]c(C(N)=O)n1:

- CC(C)c1c[n-]c(C(N)=O)n1: N | 1438
- CC(C)c1c[nH]c(C([NH-])=O)n1: N | 1494

CC(C)c1c[nH]c(C2CC2)n1:

- CC(C)c1c[n-]c(C2CC2)n1: N | 1459

CC(C)c1c[nH]c(CN)n1:

- CC(C)c1c[n-]c(CN)n1: N | 1456
- CC(C)c1c[nH]c(C[NH-])n1: N | 1594

CC(C)c1c[nH]c(CO)n1:

- CC(C)c1c[n-]c(CO)n1: N | 1432
- CC(C)c1c[nH]c(C[O-])n1: O | 1508

CC(C)c1c[nH]c(Cl)n1:

- CC(C)c1c[n-]c(Cl)n1: N | 1419